Computed positions (Å) and forces (eV/Å, ±0.009), a distorted molecule. Atoms in the order of the SMILES, hydrogens last

CC#CC/C(=N\C)C1CCC1:

Energy above the relaxed shape: 1.118 eV

| atom | x (Å) | y (Å) | z (Å) | Fx (eV/Å) | Fy (eV/Å) | Fz (eV/Å) |
| --- | --- | --- | --- | --- | --- | --- |
| C1 | -1.652 | -3.187 | 2.529 | 0.006 | 0.035 | 0.006 |
| C2 | -0.718 | -2.197 | 2.000 | -0.039 | -0.037 | 0.011 |
| C3 | 0.058 | -1.383 | 1.564 | 0.028 | 0.029 | -0.013 |
| C4 | 0.965 | -0.373 | 1.016 | 0.003 | -0.021 | 0.017 |
| C5 | 0.212 | 0.614 | 0.133 | -0.202 | 0.065 | 0.098 |
| N6 | -0.350 | 1.679 | 0.540 | -0.009 | -0.036 | 0.031 |
| C7 | -0.301 | 1.990 | 1.962 | 0.008 | 0.031 | 0.008 |
| C8 | 0.175 | 0.254 | -1.317 | -1.688 | 0.794 | 1.057 |
| C9 | 1.362 | 0.591 | -2.106 | 5.441 | -7.139 | -0.950 |
| C10 | 0.621 | 0.877 | -3.325 | -1.276 | 1.560 | -1.118 |
| C11 | -0.514 | 1.191 | -2.324 | -1.644 | 0.271 | -0.279 |
| H12 | -2.664 | -2.983 | 2.183 | 0.008 | -0.005 | 0.002 |
| H13 | -1.656 | -3.170 | 3.618 | -0.001 | 0.002 | -0.008 |
| H14 | -1.377 | -4.188 | 2.206 | 0.001 | -0.015 | -0.008 |
| H15 | 1.735 | -0.863 | 0.419 | 0.012 | -0.008 | -0.025 |
| H16 | 1.469 | 0.150 | 1.828 | -0.004 | 0.010 | 0.006 |
| H17 | -0.531 | 1.127 | 2.591 | 0.003 | -0.007 | -0.011 |
| H18 | 0.687 | 2.364 | 2.238 | 0.010 | 0.007 | 0.013 |
| H19 | -1.022 | 2.774 | 2.173 | 0.005 | -0.005 | -0.005 |
| H20 | -0.191 | -0.772 | -1.418 | 0.348 | 0.021 | -0.171 |
| H21 | 2.084 | 1.238 | -1.737 | 0.637 | 1.833 | 0.722 |
| H22 | 2.121 | -0.460 | -2.266 | -1.644 | 2.630 | 0.463 |
| H23 | 0.999 | 1.692 | -3.935 | -0.152 | 0.064 | -0.118 |
| H24 | 0.364 | 0.038 | -3.969 | 0.254 | -0.141 | 0.264 |
| H25 | -0.470 | 2.215 | -1.963 | 0.014 | -0.002 | 0.006 |
| H26 | -1.535 | 0.954 | -2.613 | -0.117 | 0.064 | 0.000 |